## Geometry and vibrations (computed, gas phase, Å, at the energy minimum)

### C#Cc1ccc(C(=O)Oc2cc(Cl)ccn2)cc1N, C14H9ClN2O2

Frequencies (harmonic, cm-1): 18, 26, 45, 68, 81, 117, 157, 185, 198, 225, 230, 264, 290, 355, 365, 401, 413, 429, 454, 459, 485, 524, 538, 571, 582, 603, 614, 616, 650, 671, 717, 739, 743, 751, 770, 831, 846, 848, 883, 910, 911, 970, 976, 986, 1007, 1075, 1116, 1123, 1130, 1165, 1214, 1249, 1252, 1283, 1297, 1318, 1325, 1353, 1422, 1472, 1505, 1538, 1611, 1616, 1625, 1651, 1670, 1792, 2156, 3190, 3193, 3202, 3228, 3234, 3247, 3459, 3573, 3689
Zero-point energy: 125.1 kcal/mol
Entropy at 298.15 K (vibrations below 60 cm^-1 counted as 60): 544.4 J/(mol K)
Rotational constants (GHz): 1.086, 0.126, 0.117

28
C14H9ClN2O2
C -0.592 -4.654 1.601
H 1.833 -1.594 -0.824
H -1.757 -0.236 1.064
Cl 2.245 5.686 -0.723
C 0.789 3.445 -0.426
H -2.455 5.000 -1.664
H 1.683 2.957 -0.075
H 1.367 -5.036 0.227
C -1.059 -1.031 0.860
H -0.905 -6.764 2.378
H -2.135 -2.520 1.966
C 0.773 -3.097 0.299
C -0.381 5.369 -1.272
C 0.787 4.772 -0.813
C -0.424 2.770 -0.531
C 0.358 0.537 -0.514
C 0.068 -0.796 0.070
H -0.396 6.403 -1.577
O 1.267 0.780 -1.260
N 1.699 -4.098 0.079
N -1.553 3.295 -0.955
H 2.268 -3.993 -0.743
C -1.520 4.583 -1.318
C -0.748 -5.782 2.004
C -1.266 -2.305 1.361
C -0.366 -3.340 1.092
C 0.970 -1.814 -0.209
O -0.549 1.465 -0.097

### COC(=O)N1CCO[C@H](C(F)(F)F)C1, C7H10F3NO3

Frequencies (harmonic, cm-1): 34, 65, 81, 101, 130, 137, 171, 203, 250, 262, 296, 336, 350, 375, 404, 492, 514, 546, 575, 602, 667, 729, 785, 837, 870, 903, 943, 987, 1020, 1076, 1104, 1120, 1162, 1180, 1185, 1190, 1220, 1225, 1243, 1278, 1294, 1312, 1325, 1339, 1391, 1397, 1424, 1449, 1456, 1495, 1496, 1496, 1505, 1508, 1513, 1776, 3012, 3012, 3023, 3029, 3068, 3133, 3144, 3152, 3171, 3179
Zero-point energy: 115.4 kcal/mol
Entropy at 298.15 K (vibrations below 60 cm^-1 counted as 60): 480.1 J/(mol K)
Rotational constants (GHz): 1.246, 0.397, 0.324

24
C7H10F3NO3
C 1.063 -1.226 -0.754
C 1.051 -2.700 -1.109
F 2.233 -3.103 -1.565
H -0.460 -1.268 0.770
H -0.593 1.329 -1.936
H 2.283 1.048 -0.957
C 0.176 1.416 -1.161
H -1.071 -1.038 -0.882
H 1.849 -1.085 -0.002
C -2.021 1.088 3.027
F 0.766 -3.425 -0.019
H 0.275 2.460 -0.880
C -0.273 -0.779 -0.179
F 0.136 -2.988 -2.034
O 1.381 -0.531 -1.933
H -2.350 0.283 3.674
C 1.484 0.865 -1.683
H 1.749 1.323 -2.632
N -0.211 0.658 0.016
O -1.360 0.447 1.932
H -2.869 1.666 2.671
O -1.020 2.507 1.076
C -0.884 1.306 1.010
H -1.334 1.746 3.551

### CC(C)C(NC(=O)c1ccccc1)C(C)C, C14H21NO

Frequencies (harmonic, cm-1): 21, 30, 55, 62, 94, 98, 158, 164, 210, 218, 226, 248, 255, 277, 313, 323, 343, 389, 404, 410, 422, 450, 477, 494, 529, 625, 629, 673, 702, 718, 807, 811, 860, 863, 900, 929, 936, 943, 948, 975, 977, 994, 1012, 1013, 1018, 1032, 1051, 1100, 1102, 1131, 1159, 1174, 1191, 1196, 1200, 1204, 1221, 1276, 1312, 1328, 1346, 1351, 1355, 1359, 1388, 1398, 1406, 1410, 1424, 1425, 1480, 1491, 1494, 1500, 1502, 1510, 1512, 1517, 1521, 1523, 1554, 1629, 1652, 1728, 3000, 3028, 3032, 3034, 3035, 3047, 3066, 3098, 3103, 3109, 3109, 3112, 3118, 3120, 3122, 3174, 3186, 3197, 3207, 3215, 3643
Zero-point energy: 204.3 kcal/mol
Entropy at 298.15 K (vibrations below 60 cm^-1 counted as 60): 547.3 J/(mol K)
Rotational constants (GHz): 0.945, 0.280, 0.261

37
C14H21NO
H 0.184 0.094 2.588
C 4.955 -0.691 -0.926
H -2.108 -1.633 -1.738
H -2.278 2.512 -0.521
C -2.013 1.802 -1.304
H -0.999 0.821 3.676
C -1.391 -0.040 0.343
O 0.307 -2.269 0.017
C -1.631 0.798 1.606
C -0.880 0.198 2.790
C 2.725 0.213 -1.019
C 4.086 0.334 -1.279
H -2.655 -0.383 -2.865
H 4.463 1.223 -1.764
C -2.238 0.356 -0.877
H 6.013 -0.597 -1.130
H -2.614 2.035 -2.183
H -1.240 1.807 1.424
C -1.976 -0.595 -2.039
H 2.057 1.006 -1.330
H -0.968 1.967 -1.576
H -3.283 0.241 -0.583
H -1.613 -1.083 0.577
C 0.772 -1.147 -0.111
H 2.691 -2.862 0.376
H -0.955 -0.485 -2.408
H 5.134 -2.645 -0.055
H -1.274 -0.794 3.020
C 3.101 -1.970 -0.074
H -3.244 1.429 2.892
H -3.559 -0.079 2.038
C 2.226 -0.938 -0.409
H -3.672 1.462 1.185
C 4.460 -1.844 -0.324
N 0.026 -0.019 0.011
H 0.506 0.863 0.033
C -3.114 0.913 1.941

### C=C[C@H](NC(C)=O)OC/C=C\SC, C9H15NO2S

Frequencies (harmonic, cm-1): 28, 35, 49, 57, 67, 73, 84, 112, 149, 181, 203, 217, 263, 318, 320, 376, 397, 436, 486, 515, 540, 584, 611, 647, 710, 727, 748, 770, 915, 957, 967, 969, 971, 988, 1006, 1009, 1011, 1018, 1058, 1064, 1098, 1171, 1190, 1242, 1271, 1304, 1319, 1345, 1353, 1365, 1391, 1406, 1410, 1468, 1476, 1478, 1497, 1501, 1508, 1549, 1662, 1693, 1748, 3042, 3045, 3056, 3105, 3113, 3134, 3140, 3142, 3148, 3154, 3157, 3159, 3172, 3239, 3641
Zero-point energy: 145.1 kcal/mol
Entropy at 298.15 K (vibrations below 60 cm^-1 counted as 60): 539.6 J/(mol K)
Rotational constants (GHz): 0.784, 0.513, 0.440

28
C9H15NO2S
S 2.734 -0.176 -0.974
H 0.603 -1.765 -1.765
C -0.746 -2.235 0.726
H -2.779 2.806 0.913
H -1.683 -2.779 0.788
H 1.840 1.793 -2.052
C -0.810 -0.872 0.111
C 0.396 -2.783 1.134
H -2.697 -0.256 0.801
O -0.225 1.662 1.145
C -0.153 -1.074 -2.148
H -3.383 1.525 1.975
H 0.163 -0.385 0.157
H -0.562 -1.490 -3.067
H 0.427 -3.779 1.553
H 1.329 -2.240 1.051
H -0.214 0.978 -2.937
H 2.236 1.334 0.833
C 3.130 1.071 0.273
H -2.160 2.677 2.557
C 1.563 0.758 -1.887
C -1.370 1.250 1.196
H 3.872 0.630 0.933
C -2.505 2.105 1.701
H 3.554 1.954 -0.201
C 0.412 0.291 -2.381
N -1.723 -0.008 0.804
O -1.252 -0.991 -1.239

### C=C(CO/C=C/C(F)F)C(C)=O, C8H10F2O2

Frequencies (harmonic, cm-1): 30, 40, 53, 94, 102, 110, 152, 174, 270, 281, 315, 381, 394, 436, 487, 495, 569, 599, 646, 668, 728, 756, 820, 969, 974, 975, 984, 1004, 1038, 1051, 1072, 1089, 1172, 1183, 1249, 1271, 1288, 1355, 1366, 1368, 1400, 1423, 1446, 1459, 1482, 1489, 1505, 1690, 1714, 1746, 3036, 3050, 3094, 3097, 3123, 3156, 3168, 3192, 3221, 3248
Zero-point energy: 106.9 kcal/mol
Entropy at 298.15 K (vibrations below 60 cm^-1 counted as 60): 476.8 J/(mol K)
Rotational constants (GHz): 2.409, 0.321, 0.299

22
C8H10F2O2
O -2.492 -0.359 0.046
C 1.381 -1.263 -0.820
H -3.940 -0.236 2.064
O 0.589 -0.774 0.146
H 0.967 1.244 -0.074
C 0.118 0.558 -0.053
F 3.877 -0.720 -3.010
C 1.802 -0.647 -1.928
H -0.420 0.608 -1.001
C -0.434 1.722 2.059
H 2.904 -2.393 -2.545
C -2.142 0.234 1.046
C 2.688 -1.373 -2.861
H -1.093 1.961 2.880
H 1.676 -2.280 -0.596
H 0.537 2.197 2.051
H -2.539 -0.023 3.142
H -3.316 1.385 2.425
C -3.042 0.345 2.249
F 2.139 -1.429 -4.109
H 1.534 0.363 -2.197
C -0.796 0.882 1.085

### C=CCC/C(O)=C/N(C)C, C8H15NO

Frequencies (harmonic, cm-1): 31, 50, 71, 82, 126, 168, 231, 250, 266, 318, 337, 397, 422, 435, 490, 583, 638, 666, 724, 781, 856, 869, 919, 934, 958, 980, 1017, 1036, 1060, 1075, 1114, 1122, 1183, 1215, 1230, 1238, 1249, 1311, 1322, 1342, 1355, 1377, 1420, 1440, 1457, 1469, 1478, 1492, 1494, 1503, 1506, 1519, 1695, 1746, 2963, 2966, 3038, 3046, 3078, 3080, 3090, 3104, 3122, 3130, 3133, 3134, 3144, 3233, 3635
Zero-point energy: 138.6 kcal/mol
Entropy at 298.15 K (vibrations below 60 cm^-1 counted as 60): 450.8 J/(mol K)
Rotational constants (GHz): 2.145, 0.754, 0.649

25
C8H15NO
O -1.281 1.285 -0.428
H -3.018 -1.465 1.728
H 2.030 0.945 0.540
N 1.208 0.755 -1.371
C 2.367 0.827 -0.487
C -2.228 -0.763 1.450
H 0.753 0.602 -3.404
H 0.681 -1.341 -1.055
C 0.338 -0.312 -0.986
C -0.878 -0.008 -0.520
H 2.248 1.477 -3.034
H 2.981 1.683 -0.762
H -2.798 -0.881 -0.625
H -0.524 1.793 -0.767
H 0.364 -0.195 3.713
C -1.888 -0.984 -0.031
H 2.209 -0.294 -2.927
H -1.502 -1.993 -0.184
H 2.985 -0.079 -0.550
C -0.503 -0.006 3.095
C -1.040 -0.960 2.338
C 1.629 0.624 -2.759
H -2.622 0.245 1.582
H -0.922 0.992 3.113
H -0.588 -1.947 2.331